# Proton affinities, computed (gas phase, 298.15 K, from a machine-learned potential, ±1.8 kJ/mol)

## Clc1cnc[nH]1

ion formed	atom	proton affinity (kJ/mol)
Clc1c[nH+]c[nH]1	N	923.5

## FC(F)c1cnc[nH]1

ion formed	atom	proton affinity (kJ/mol)
FC(F)c1c[nH+]c[nH]1	N	915.4

## Fc1cnc[nH]1

ion formed	atom	proton affinity (kJ/mol)
Fc1c[nH+]c[nH]1	N	919.0

## N#CCc1cnc[nH]1

ion formed	atom	proton affinity (kJ/mol)
N#CCc1c[nH+]c[nH]1	N	929.3
[NH+]#CCc1cnc[nH]1	N	775.9

## N#Cc1cnc[nH]1

ion formed	atom	proton affinity (kJ/mol)
N#Cc1c[nH+]c[nH]1	N	882.4
[NH+]#Cc1cnc[nH]1	N	788.8

## O=Cc1cnc[nH]1

ion formed	atom	proton affinity (kJ/mol)
O=Cc1c[nH+]c[nH]1	N	909.4
[OH+]=Cc1cnc[nH]1	O	835.5

## O=[N+]([O-])c1cnc[nH]1

ion formed	atom	proton affinity (kJ/mol)
O=[N+]([O-])c1c[nH+]c[nH]1	N	875.0

## OB(O)c1cnc[nH]1

ion formed	atom	proton affinity (kJ/mol)
OB(O)c1c[nH+]c[nH]1	N	958.2
OB([OH2+])c1cnc[nH]1	O	741.9

## OCCc1cnc[nH]1

ion formed	atom	proton affinity (kJ/mol)
OCCc1c[nH+]c[nH]1	N	984.2
[OH2+]CCc1cnc[nH]1	O	794.5

## Oc1cnc[nH]1

ion formed	atom	proton affinity (kJ/mol)
Oc1c[nH+]c[nH]1	N	949.1
[OH2+]c1cnc[nH]1	O	690.2

## Sc1cnc[nH]1

ion formed	atom	proton affinity (kJ/mol)
Sc1c[nH+]c[nH]1	N	935.1
[SH2+]c1cnc[nH]1	S	744.8